# Computed tautomeric equilibria (isolated molecules, 298.15 K, machine-learned potential, ±2 kJ/mol)

tautomer A: tautomer B | ΔH (A to B) (kJ/mol) | ΔG (A to B) (kJ/mol)
OC1=CC=C2N=C(S)N=C2C1: Oc1ccc2nc(S)[nH]c2c1 | -106.8 | -107.3
O=C1C=c2nc(S)[nH]c2=CC1: Oc1ccc2nc(S)[nH]c2c1 | -84.9 | -80.7
O=C1CC=C2NC(=S)N=C2C1: Oc1ccc2nc(S)[nH]c2c1 | -75.8 | -75.7
Oc1ccc2[nH]c(=S)[nH]c2c1: Oc1ccc2nc(S)[nH]c2c1 | 34.2 | 31.2
OC1=CC=C2N=CN=C2C1: Oc1ccc2nc[nH]c2c1 | -121.8 | -120.3
OC1=CC2=NC=NC2=CC1: Oc1ccc2nc[nH]c2c1 | -112.7 | -111.9
O=C1C=Cc2nc[nH]c2C1: Oc1ccc2nc[nH]c2c1 | -50.9 | -48.3
O=C1CC=C2N=CN=C2C1: Oc1ccc2nc[nH]c2c1 | -113.4 | -110.5
Oc1nc2cc(C(F)(F)F)ccc2[nH]1: Oc1nc2ccc(C(F)(F)F)cc2[nH]1 | -0.2 | -0.2
O=c1[nH]c2ccc(C(F)(F)F)cc2[nH]1: Oc1nc2ccc(C(F)(F)F)cc2[nH]1 | 45.4 | 46.0
O=c1[nH]c2ccc(C3CC3)cc2[nH]1: Oc1nc2ccc(C3CC3)cc2[nH]1 | 48.5 | 49.4
Oc1nc2cc(C3CC3)ccc2[nH]1: Oc1nc2ccc(C3CC3)cc2[nH]1 | -0.1 | -0.6
Oc1nc2cc(Cc3ccccc3)ccc2[nH]1: Oc1nc2ccc(Cc3ccccc3)cc2[nH]1 | -0.1 | -0.2
O=c1[nH]c2ccc(Cc3ccccc3)cc2[nH]1: Oc1nc2ccc(Cc3ccccc3)cc2[nH]1 | 48.1 | 48.8
Oc1nc2cc(S)ccc2[nH]1: Oc1nc2ccc(S)cc2[nH]1 | -0.4 | -0.4
Oc1nc2c([nH]1)=CC(=S)CC=2: Oc1nc2ccc(S)cc2[nH]1 | -103.1 | -105.0
O=C1N=C2CC(=S)CC=C2N1: Oc1nc2ccc(S)cc2[nH]1 | -94.5 | -96.1
O=c1[nH]c2ccc(S)cc2[nH]1: Oc1nc2ccc(S)cc2[nH]1 | 46.6 | 47.1
S=C1C=c2[nH]c(-c3ccccc3)nc2=CC1: Sc1ccc2nc(-c3ccccc3)[nH]c2c1 | -111.1 | -112.0
SC1=CC=C2N=C(c3ccccc3)N=C2C1: Sc1ccc2nc(-c3ccccc3)[nH]c2c1 | -118.0 | -116.0
SC1=CC2=NC(c3ccccc3)=NC2=CC1: Sc1ccc2nc(-c3ccccc3)[nH]c2c1 | -111.5 | -112.9
S=C1C=c2nc(-c3ccccc3)[nH]c2=CC1: Sc1ccc2nc(-c3ccccc3)[nH]c2c1 | -117.2 | -117.4
S=C1C=Cc2nc(Br)[nH]c2C1: Sc1ccc2nc(Br)[nH]c2c1 | -85.9 | -87.9
SC1=CC=C2N=C(Br)N=C2C1: Sc1ccc2nc(Br)[nH]c2c1 | -120.5 | -118.3
S=C1C=c2nc(Br)[nH]c2=CC1: Sc1ccc2nc(Br)[nH]c2c1 | -119.6 | -119.7
S=C1CC=C2N=C(Br)N=C2C1: Sc1ccc2nc(Br)[nH]c2c1 | -149.1 | -151.2
SC1=CC2=NC(Cc3ccccc3)=NC2=CC1: Sc1ccc2nc(Cc3ccccc3)[nH]c2c1 | -120.5 | -121.8
S=C1C=CC2=C(C1)NC(=Cc1ccccc1)N2: Sc1ccc2nc(Cc3ccccc3)[nH]c2c1 | -174.5 | -175.5
S=C1C=Cc2nc(Cc3ccccc3)[nH]c2C1: Sc1ccc2nc(Cc3ccccc3)[nH]c2c1 | -84.3 | -86.0
S=C1C=c2[nH]c(Cc3ccccc3)nc2=CC1: Sc1ccc2nc(Cc3ccccc3)[nH]c2c1 | -109.3 | -110.6
S=C1CC=C2NC(=S)N=C2C1: Sc1ccc2nc(S)[nH]c2c1 | -117.1 | -121.7
SC1=CC=C2N=C(S)N=C2C1: Sc1ccc2nc(S)[nH]c2c1 | -112.4 | -111.8
SC1=CC2=NC(S)=NC2=CC1: Sc1ccc2nc(S)[nH]c2c1 | -104.5 | -107.7
S=C1CC=C2N=C(S)N=C2C1: Sc1ccc2nc(S)[nH]c2c1 | -139.2 | -143.0
S=C1CC=C2N=CN=C2C1: Sc1ccc2nc[nH]c2c1 | -155.3 | -156.6
SC1=CC2=NC=NC2=CC1: Sc1ccc2nc[nH]c2c1 | -121.2 | -122.1
S=C1C=c2nc[nH]c2=CC1: Sc1ccc2nc[nH]c2c1 | -121.9 | -122.1
S=C1C=c2[nH]cnc2=CC1: Sc1ccc2nc[nH]c2c1 | -114.1 | -115.0
Sc1nc2cc(Br)ccc2[nH]1: Sc1nc2ccc(Br)cc2[nH]1 | -0.2 | -0.2
S=c1[nH]c2ccc(Br)cc2[nH]1: Sc1nc2ccc(Br)cc2[nH]1 | 32.6 | 29.8